Geometry and vibrations, computed (gas phase, Å, at the energy minimum):

**CC(=O)O[C@H](C)C[SiH3], C5H12O2Si**

Vibrational wavenumbers, cm⁻¹: 48, 53, 84, 96, 129, 192, 202, 255, 302, 378, 432, 473, 535, 601, 621, 652, 778, 831, 867, 914, 947, 965, 973, 976, 1039, 1051, 1072, 1088, 1172, 1223, 1250, 1289, 1376, 1394, 1414, 1427, 1456, 1481, 1488, 1494, 1508, 1791, 2248, 2249, 2258, 3036, 3046, 3066, 3078, 3096, 3126, 3136, 3142, 3180
Zero-point energy: 101.5 kcal/mol
Entropy at 298.15 K (vibrations below 60 cm^-1 counted as 60): 430.0 J/(mol K)
Rotational constants (GHz): 3.210, 0.860, 0.741

20
CC(=O)O[C@H](C)C[SiH3]
C -0.4926 -1.8902 -0.3626
C -0.9506 0.5922 -0.6227
O 1.2010 -0.3053 0.0543
O 1.0932 1.2825 1.6461
Si -2.8214 0.5411 -0.5039
H -3.3772 -0.6216 -1.2257
H 0.0970 -2.6176 0.1907
C 3.2117 0.7507 0.6394
H -0.4916 -0.4215 1.2146
H 3.3944 1.1407 -0.3602
H 3.6814 -0.2277 0.7037
C 1.7329 0.6300 0.8600
C -0.2332 -0.4952 0.1585
H -0.2289 -1.9570 -1.4177
H -3.3828 1.7714 -1.0934
H -0.6538 0.5361 -1.6734
H -3.2317 0.4482 0.9120
H 3.6312 1.4234 1.3787
H -1.5458 -2.1458 -0.2550
H -0.6333 1.5654 -0.2433

**CC(=O)O[C@H](C)Cc1ccco1, C9H12O3**

Vibrational wavenumbers, cm⁻¹: 30, 43, 53, 75, 93, 120, 194, 242, 271, 306, 346, 386, 447, 472, 611, 612, 646, 663, 743, 768, 822, 853, 879, 887, 901, 913, 953, 980, 1026, 1041, 1072, 1080, 1101, 1118, 1176, 1180, 1230, 1250, 1286, 1301, 1330, 1380, 1395, 1412, 1427, 1431, 1479, 1481, 1488, 1496, 1506, 1548, 1641, 1792, 3051, 3059, 3066, 3086, 3124, 3133, 3142, 3142, 3182, 3257, 3268, 3293
Zero-point energy: 124.1 kcal/mol
Entropy at 298.15 K (vibrations below 60 cm^-1 counted as 60): 464.7 J/(mol K)
Rotational constants (GHz): 2.448, 0.452, 0.408

24
CC(=O)O[C@H](C)Cc1ccco1
C -2.6845 -0.0974 0.6031
H 3.1691 -3.2453 -1.5848
H 3.6921 -1.6583 -2.1825
H 0.5513 -0.0594 1.6322
O -1.5178 1.4410 1.7171
O 1.8422 -0.4164 -0.6617
C -1.4436 0.2776 1.0059
C 3.2121 -2.1859 -1.3601
C 0.8427 1.7148 -0.4654
H -0.1787 -1.3757 0.7027
H -2.9198 -0.9768 0.0298
C 0.5615 0.2318 -0.4948
C 1.8203 -1.6539 -1.1889
H -0.0632 -0.0337 -1.3469
H 3.7984 -2.0054 -0.4629
C -3.5911 0.8959 1.0967
H -3.0545 2.6976 2.3018
C -0.0915 -0.2937 0.7824
H -0.0873 2.2687 -0.3567
O 0.8104 -2.2363 -1.4947
H 1.4903 1.9615 0.3750
H 1.3311 2.0239 -1.3870
H -4.6592 0.9282 0.9781
C -2.8306 1.7972 1.7614

**CC(=O)O[C@H](C)Cc1cccs1, C9H12O2S**

Vibrational wavenumbers, cm⁻¹: 26, 41, 46, 76, 90, 114, 195, 232, 263, 290, 326, 379, 442, 462, 512, 577, 608, 619, 661, 708, 714, 766, 832, 861, 870, 897, 914, 917, 979, 1040, 1054, 1072, 1087, 1101, 1106, 1175, 1194, 1238, 1286, 1289, 1323, 1378, 1389, 1404, 1413, 1426, 1481, 1483, 1486, 1488, 1497, 1506, 1581, 1794, 3046, 3050, 3066, 3083, 3108, 3129, 3138, 3141, 3182, 3205, 3224, 3256
Zero-point energy: 122.0 kcal/mol
Entropy at 298.15 K (vibrations below 60 cm^-1 counted as 60): 473.4 J/(mol K)
Rotational constants (GHz): 1.982, 0.411, 0.370

24
CC(=O)O[C@H](C)Cc1cccs1
H 4.3402 -2.2669 -0.1549
S -2.1934 -0.8409 1.4968
C -2.0562 1.6620 1.0391
H -0.0738 -1.2751 -0.6357
C -1.2724 0.5413 1.0416
H -1.6742 2.6391 0.7819
C 0.3578 -0.2757 -0.6830
C -0.2087 0.5074 -1.8423
H -4.5388 -0.3905 1.9897
C 0.1690 0.4189 0.6644
C -3.4056 1.4027 1.4074
C 2.3919 -1.4437 -0.3403
H 0.6026 1.4189 0.6062
C -3.6231 0.0837 1.6809
H -1.2787 0.6516 -1.7047
H -4.1739 2.1576 1.4685
O 1.7717 -0.4120 -0.9424
C 3.8439 -1.4815 -0.7129
H 0.2697 1.4846 -1.9068
H 3.9368 -1.6681 -1.7809
H 4.3046 -0.5184 -0.5055
H 0.7152 -0.1437 1.4211
H -0.0426 -0.0243 -2.7767
O 1.8381 -2.2268 0.3886

**CC(=O)OCC(=O)O[C@H](C)CB(O)O, C7H13BO6**

Vibrational wavenumbers, cm⁻¹: 31, 56, 69, 77, 89, 104, 126, 137, 156, 172, 235, 261, 289, 321, 355, 391, 407, 448, 465, 494, 591, 604, 618, 660, 684, 732, 762, 792, 854, 863, 875, 926, 966, 1016, 1025, 1045, 1060, 1073, 1076, 1086, 1118, 1160, 1228, 1247, 1275, 1283, 1325, 1346, 1380, 1410, 1417, 1423, 1430, 1441, 1476, 1479, 1483, 1489, 1498, 1506, 1788, 1808, 3048, 3052, 3067, 3091, 3095, 3100, 3134, 3140, 3147, 3157, 3185, 3765, 3844
Zero-point energy: 135.6 kcal/mol
Entropy at 298.15 K (vibrations below 60 cm^-1 counted as 60): 521.7 J/(mol K)
Rotational constants (GHz): 1.148, 0.441, 0.362

27
CC(=O)OCC(=O)O[C@H](C)CB(O)O
O -0.2220 -1.5028 -1.7779
H -2.1399 1.8712 1.2428
O 0.1034 1.3520 -0.3324
O 1.3041 -0.7330 -3.3604
C 1.7334 2.2106 -1.8205
H -1.3154 -1.8886 3.8437
B 0.9324 -0.8414 -2.0492
H -2.1798 0.5461 0.0556
H -3.0486 -1.7637 3.5536
H 1.4418 3.2240 -1.5516
H -0.4726 -1.5515 -0.8484
H 2.7854 2.2117 -2.1002
C 1.5246 1.2735 -0.6554
C -2.1035 -2.0676 3.1133
H 0.6641 -1.1629 -3.9327
H -2.1162 -3.1186 2.8481
C -1.7557 0.8850 0.9975
C -0.2437 0.9341 0.8819
O -1.2877 -1.6689 0.8889
O 0.5091 0.6328 1.7693
H 1.1545 1.8906 -2.6846
H 1.8258 -0.7435 -0.0196
O -2.1426 0.0359 2.0688
C 1.8711 -0.1827 -0.9544
H 2.0699 1.6180 0.2215
C -1.7984 -1.2509 1.9009
H 2.9067 -0.2092 -1.2988

**CC(=O)OCC(=O)O[C@H](C)CC(F)(F)F, C8H11F3O4**

Vibrational wavenumbers, cm⁻¹: 20, 23, 42, 54, 72, 92, 103, 122, 165, 182, 243, 248, 299, 311, 323, 374, 391, 427, 462, 500, 544, 563, 587, 603, 661, 688, 755, 858, 860, 878, 908, 931, 973, 1012, 1059, 1066, 1073, 1092, 1130, 1179, 1199, 1217, 1234, 1280, 1288, 1309, 1316, 1369, 1395, 1409, 1421, 1429, 1440, 1471, 1481, 1482, 1487, 1501, 1509, 1808, 1821, 3056, 3068, 3079, 3091, 3102, 3137, 3142, 3144, 3151, 3154, 3185
Zero-point energy: 123.0 kcal/mol
Entropy at 298.15 K (vibrations below 60 cm^-1 counted as 60): 536.9 J/(mol K)
Rotational constants (GHz): 1.146, 0.268, 0.238

26
CC(=O)OCC(=O)O[C@H](C)CC(F)(F)F
O 0.8929 1.1033 0.1651
H -0.0272 3.4089 -3.7752
C 0.8875 2.9621 -3.4040
O 1.7204 0.9891 -2.4409
C 0.5811 1.6353 -2.7874
H -1.4785 0.3484 0.8337
C -2.1497 -0.3661 2.6873
C -1.4486 -0.5952 1.3754
O 0.5462 -1.1270 0.1775
C 0.1929 -2.4104 2.1267
H -2.0201 -1.3361 0.8176
F -2.4062 -1.5089 3.3419
H -0.1358 -2.4132 3.1625
H 1.3343 3.6033 -2.6465
O -0.5116 1.1690 -2.6019
F -1.4276 0.4017 3.5136
C 0.9457 0.0302 -0.3689
H 0.5632 -0.2861 2.0588
H 1.2459 -2.6804 2.0944
C 0.0014 -1.0433 1.5153
C 1.5004 -0.2268 -1.7539
F -3.3241 0.2438 2.5006
H 1.6094 2.8423 -4.2081
H 0.8155 -0.8742 -2.2966
H -0.3775 -3.1593 1.5792
H 2.4700 -0.7103 -1.6664

**CC(=O)OCC(=O)O[C@H](C)Cc1ccco1, C11H14O5**

Vibrational wavenumbers, cm⁻¹: 31, 32, 40, 55, 64, 87, 102, 124, 149, 171, 233, 237, 258, 290, 312, 325, 376, 442, 479, 511, 586, 603, 609, 633, 664, 728, 745, 758, 831, 855, 865, 883, 899, 915, 947, 960, 974, 1013, 1038, 1060, 1073, 1082, 1106, 1125, 1136, 1167, 1175, 1225, 1242, 1258, 1271, 1282, 1313, 1331, 1390, 1398, 1410, 1418, 1428, 1440, 1474, 1479, 1482, 1488, 1499, 1508, 1553, 1642, 1802, 1814, 3035, 3046, 3067, 3075, 3091, 3095, 3128, 3140, 3144, 3152, 3183, 3254, 3266, 3293
Zero-point energy: 151.3 kcal/mol
Entropy at 298.15 K (vibrations below 60 cm^-1 counted as 60): 545.5 J/(mol K)
Rotational constants (GHz): 0.771, 0.334, 0.251

30
CC(=O)OCC(=O)O[C@H](C)Cc1ccco1
C 4.5901 -0.7578 -0.5624
C -0.6679 1.1996 3.2427
C 1.4803 0.6681 -1.8181
O 0.7164 -1.5614 -1.3094
H 1.3748 1.5404 -1.1774
H -2.4271 2.1340 4.2515
H -1.2620 -1.4749 -0.0595
O -0.6934 0.1915 -1.1228
O 2.7995 0.1547 -1.7795
H 1.2912 0.9446 -2.8521
H 0.1936 0.1252 1.4651
H 5.2468 -0.2315 -1.2499
C -2.4881 -1.2683 -1.8131
C 0.4806 -0.3863 -1.3887
O -2.7280 1.2764 2.3917
H -2.9415 -0.4741 -2.4053
H 5.0082 -0.7704 0.4376
H -1.8109 -1.8411 -2.4425
H 4.4732 -1.7782 -0.9237
C -1.9309 0.6318 1.4908
C -2.6183 0.1670 0.2557
O 2.5994 0.1398 0.4559
H -2.9855 1.0227 -0.3166
H -3.4926 -0.4239 0.5372
C -0.6592 0.5580 1.9594
H -3.2755 -1.9333 -1.4613
C 3.2419 -0.1129 -0.5301
C -1.7405 -0.6840 -0.6354
C -1.9388 1.6132 3.4495
H 0.1644 1.3309 3.9104